Isomers (computed, isolated molecules, 298.15 K)

C7H12N2Si (±0.8 kJ/mol):

isomer: relative enthalpy (kJ/mol)
C=C[C@@H]([SiH3])N/C=C\CC#N: 0
C=C[C@@H]([SiH3])N/C=C/CC#N: 1

C10H13NO (±2 kJ/mol):

CCC(=O)c1cccc(CN)c1: 0
CC(C)CC(=O)c1ccncc1: 10
C=CC[C@@](N)(O)c1ccccc1: 41
CCC/C(O)=C/c1ccncc1: 44
NC/C=C\[C@@H](O)c1ccccc1: 80
COC/C=C/c1cccc(N)c1: 93
OCc1cccnc1C1CCC1: 105
ON1CC[C@@H](c2ccccc2)C1: 158

C6H14NOP (±0.8 kJ/mol):

CN(/C=C\O)CP(C)C: 0
CN(/C=C/O)CP(C)C: 16

C8H11F3O3S (±1 kJ/mol):

CS(=O)(=O)[C@@H]1CCC=C[C@H]1OC(F)(F)F: 0
CS(=O)(=O)[C@@H]1CCC=C[C@@H]1OC(F)(F)F: 3

C5H12N2S (±0.8 kJ/mol):

CS[C@@H]1NCC[C@H]1N: 0
CS[C@@H]1NCC[C@@H]1N: 4

C7H10N2O (±1.9 kJ/mol):

CNc1cccc(N)c1O: 0
CCOc1cccnc1N: 8
CCc1cncnc1CO: 15
CCOc1cnccc1N: 26
CNc1cccnc1CO: 32
N#C[C@@H]1CO[C@@H]2CNC[C@H]12: 77
C=C(CCO)n1ccnc1: 89
Cc1cc(N)cc(NO)c1: 126
C=Cc1noc(CCC)n1: 128
COc1ccccc1NN: 134
c1cc(NCC2CC2)on1: 237